## Calculated enthalpies of isomers (gas phase, 298.15 K, from a machine-learned potential, ±0.2 kcal/mol)

### C8H15NS

isomer	relative enthalpy (kcal/mol)
C1CN[C@H]2CCCS[C@@H]2C1	0.0
C1CS[C@H]2CCCN[C@H]2C1	6.6

### C8H7BFN3O4S2

isomer	relative enthalpy (kcal/mol)
OC/C(=N\c1cnns1)c1sc(B(O)O)c(F)c1O	0.0
OC/C(=N/c1cnns1)c1sc(B(O)O)c(F)c1O	6.0